## Isomers (calculated, isolated molecules, 298.15 K, machine-learned potential, ±0.011 eV)

### C14H21NO3

isomer                           ΔH relative to the lowest isomer listed (eV)
COCC(C)(C)c1c(OC)ccc(C)c1/C=N/O  0.005
COCC(C)(C)c1c(OC)ccc(C)c1/C=N\O  0.000

### C9H11NO

isomer                     ΔH relative to the lowest isomer listed (eV)
C=C[C@@H](C#N)O/C=C/C1CC1  0.003
C=C[C@@H](C#N)O/C=C\C1CC1  0.000